## Calculated enthalpies of homolysis (gas phase, 298.15 K, some bonds left out, ±0.5 kcal/mol)

### CC[SiH2]CF

bond: radicals formed, enthalpy of homolysis (kcal/mol)
- C-F: [CH2][SiH2]CC + [F], 104.4
- C-H: [CH2]C[SiH2]CF + [H], 98.7
- C-H: C[CH][SiH2]CF + [H], 97.4
- C-H: CC[SiH2][CH]F + [H], 94.6
- Si-H: CC[SiH]CF + [H], 93.3
- C-Si: [CH2]C + FC[SiH2], 86.8
- C-C: [CH3] + [CH2][SiH2]CF, 86.6
- C-Si: CC[SiH2] + [CH2]F, 84.0

### OCCn1cc(O)nn1

- C-H: OCCn1[c]c(O)nn1 + [H], 121.7
- C-O: OCCn1c[c]nn1 + [OH], 117.2
- O-H: [O]CCn1cc(O)nn1 + [H], 106.2
- C-O: [OH] + [CH2]Cn1cc(O)nn1, 95.5
- C-H: O[CH]Cn1cc(O)nn1 + [H], 93.7
- C-H: OC[CH]n1cc(O)nn1 + [H], 93.4
- O-H: [O]c1cn(CCO)nn1 + [H], 86.4
- C-N: [CH2]CO + OC1=C[N]N=N1, 86.3
- C-C: [CH2]O + [CH2]n1cc(O)nn1, 82.3

### C=CCCBr

- C-H: [CH]=CCCBr + [H], 111.0
- C-H: C=[C]CCBr + [H], 108.2
- C-H: C=CC[CH]Br + [H], 99.0
- C-C: [CH]=C + [CH2]CBr, 98.1
- C-H: C=C[CH]CBr + [H], 84.1
- C-C: [CH2]C=C + [CH2]Br, 75.0
- C-Br: [CH2]CC=C + [Br], 71.2

### O=[N+]([O-])C=C[N+](=O)[O-]

- C-H: O=[N+]([O-])[C]=C[N+](=O)[O-] + [H], 119.7
- C-N: O=[N+][O-] + [CH]=C[N+](=O)[O-], 66.1

### c1scc2c1NCN2

- C-H: [c]1scc2c1NCN2 + [H], 118.5
- C-H: [CH]1Nc2cscc2N1 + [H], 85.6
- N-H: c1scc2c1[N]CN2 + [H], 77.0

### FC(F)C1CNCSC1

- C-F: [F] + F[CH]C1CNCSC1, 120.9
- C-H: F[C](F)C1CNCSC1 + [H], 101.0
- C-H: FC(F)[C]1CNCSC1 + [H], 98.6
- N-H: FC(F)C1C[N]CSC1 + [H], 96.1
- C-C: F[CH]F + [CH]1CNCSC1, 93.5
- C-H: FC(F)C1[CH]SCNC1 + [H], 93.2
- C-H: FC(F)C1CN[CH]SC1 + [H], 90.8

### CCOC#CC1CO1

- C-C: [C]#COCC + [CH]1CO1, 119.5
- C-O: CC[O] + [C]#CC1CO1, 114.4
- C-H: CCOC#CC1[CH]O1 + [H], 103.3
- C-H: [CH2]COC#CC1CO1 + [H], 103.1
- C-H: C[CH]OC#CC1CO1 + [H], 98.5
- C-H: CCOC#C[C]1CO1 + [H], 97.3
- C-C: [CH3] + [CH2]OC#CC1CO1, 91.8
- C-O: [CH2]C + [O]C#CC1CO1, 50.6

### [N-]=[N+]=NC(=O)CC(F)F

- C-F: [N-]=[N+]=NC(=O)C[CH]F + [F], 120.9
- C-H: [N-]=[N+]=NC(=O)C[C](F)F + [H], 103.0
- C-H: [N-]=[N+]=NC(=O)[CH]C(F)F + [H], 97.4
- C-C: [N-]=[N+]=N[C]=O + [CH2]C(F)F, 90.1
- C-C: [CH2]C(=O)N=[N+]=[N-] + F[CH]F, 89.0
- C-N: [N]=[N+]=[N-] + O=[C]CC(F)F, 79.1